## Computed bond strengths (isolated molecules, 298.15 K, ±0.4 kcal/mol)

### CSc1cc(N)c[nH]1

bond: radicals formed | bond dissociation enthalpy (kcal/mol)
C-S: methyl radical ([CH3]) + Nc1c[nH]c([S])c1 | 55.9
C-S: C[S] + Nc1c[c][nH]c1 | 94.2
C-N: CSc1c[c]c[nH]1 + amino radical ([NH2]) | 107.7
C-H: [CH2]Sc1cc(N)c[nH]1 + hydrogen atom ([H]) | 94.9
C-H: CSc1[c]c(N)c[nH]1 + hydrogen atom ([H]) | 120.1
N-H: CSc1cc([NH])c[nH]1 + hydrogen atom ([H]) | 85.8
C-H: CSc1cc(N)[c][nH]1 + hydrogen atom ([H]) | 112.0
N-H: CSC1=CC(N)=C[N]1 + hydrogen atom ([H]) | 79.1

### CSc1cc[nH]c1

C-S: methyl radical ([CH3]) + [S]c1cc[nH]c1 | 63.0
C-S: C[S] + [c]1cc[nH]c1 | 92.4
C-H: [CH2]Sc1cc[nH]c1 + hydrogen atom ([H]) | 94.0
C-H: CSc1[c]c[nH]c1 + hydrogen atom ([H]) | 120.0
C-H: CSc1c[c][nH]c1 + hydrogen atom ([H]) | 119.2
N-H: CSC1=C[N]C=C1 + hydrogen atom ([H]) | 89.1
C-H: CSc1[c][nH]cc1 + hydrogen atom ([H]) | 120.0